Conformers (computed, gas phase, atoms numbered as in the SMILES, hydrogens last, ±0.4 kJ/mol)

O=C[C@H](CB(O)O)C(=O)O:

conformer,shape,energy above the lowest (kJ/mol)
1,O1-C2-C3-C4 -3°; C2-C3-C4-B5 174°; C3-C4-B5-O6 153°; C4-B5-O6-H15 -6°; C4-B5-O7-H16 -179°,0.0
2,O1-C2-C3-C4 -106°; C2-C3-C4-B5 -178°; C3-C4-B5-O6 147°; C4-B5-O6-H15 178°; C4-B5-O7-H16 180°,15.4
3,O1-C2-C3-C4 -99°; C2-C3-C4-B5 176°; C3-C4-B5-O6 95°; C4-B5-O6-H15 -178°; C4-B5-O7-H16 -2°,15.4
4,O1-C2-C3-C4 -91°; C2-C3-C4-B5 -59°; C3-C4-B5-O6 -129°; C4-B5-O6-H15 -177°; C4-B5-O7-H16 179°,27.0

O=C[C@H](CB(O)O)C(F)(F)F:

conformer,shape,energy above the lowest (kJ/mol)
1,O1-C2-C3-C4 -11°; C2-C3-C4-B5 60°; C3-C4-B5-O6 -147°; C4-B5-O6-H16 8°; C4-B5-O7-H17 179°,0.0
2,O1-C2-C3-C4 -15°; C2-C3-C4-B5 157°; C3-C4-B5-O6 -33°; C4-B5-O6-H16 -178°; C4-B5-O7-H17 -4°,7.0
3,O1-C2-C3-C4 -72°; C2-C3-C4-B5 -58°; C3-C4-B5-O6 40°; C4-B5-O6-H16 178°; C4-B5-O7-H17 4°,13.5
4,O1-C2-C3-C4 -71°; C2-C3-C4-B5 -56°; C3-C4-B5-O6 33°; C4-B5-O6-H16 178°; C4-B5-O7-H17 4°,13.6
5,O1-C2-C3-C4 -70°; C2-C3-C4-B5 -57°; C3-C4-B5-O6 36°; C4-B5-O6-H16 179°; C4-B5-O7-H17 -176°,22.4

O=C[C@H](CBr)C(=O)O:

conformer,shape,energy above the lowest (kJ/mol)
1,O1-C2-C3-C4 -29°; C2-C3-C4-Br5 -71°; C2-C3-C6-O7 -4°; C3-C6-O8-H13 -179°,0.0
2,O1-C2-C3-C4 153°; C2-C3-C4-Br5 -58°; C2-C3-C6-O7 161°; C3-C6-O8-H13 8°; hydrogen bond O8-H···O1 1.76 Å,0.9
3,O1-C2-C3-C4 172°; C2-C3-C4-Br5 64°; C2-C3-C6-O7 140°; C3-C6-O8-H13 12°; hydrogen bond O8-H···O1 1.83 Å,1.8
4,O1-C2-C3-C4 121°; C2-C3-C4-Br5 166°; C2-C3-C6-O7 94°; C3-C6-O8-H13 176°,3.6
5,O1-C2-C3-C4 -92°; C2-C3-C4-Br5 -58°; C2-C3-C6-O7 160°; C3-C6-O8-H13 -177°,3.8

O=C[C@H](CC(=O)O)C(F)(F)F:

conformer,shape,energy above the lowest (kJ/mol)
1,O1-C2-C3-C4 -1°; C2-C3-C4-C5 72°; C3-C4-C5-O6 16°; C4-C5-O7-H16 -179°; C2-C3-C8-F9 -176°,0.0
2,O1-C2-C3-C4 -16°; C2-C3-C4-C5 149°; C3-C4-C5-O6 -22°; C4-C5-O7-H16 178°; C2-C3-C8-F9 178°,3.5
3,O1-C2-C3-C4 -7°; C2-C3-C4-C5 63°; C3-C4-C5-O6 -154°; C4-C5-O7-H16 179°; C2-C3-C8-F9 -177°,7.3
4,O1-C2-C3-C4 -17°; C2-C3-C4-C5 161°; C3-C4-C5-O6 140°; C4-C5-O7-H16 -178°; C2-C3-C8-F9 59°,9.3

O=C[C@H](CC(=O)O)[C@H]1CO1:

conformer,shape,energy above the lowest (kJ/mol)
1,O1-C2-C3-C4 -6°; C2-C3-C4-C5 162°; C3-C4-C5-O6 -14°; C4-C5-O7-H15 178°; C2-C3-C8-C9 -138°,0.0
2,O1-C2-C3-C4 7°; C2-C3-C4-C5 67°; C3-C4-C5-O6 16°; C4-C5-O7-H15 -179°; C2-C3-C8-C9 -139°,1.8
3,O1-C2-C3-C4 125°; C2-C3-C4-C5 73°; C3-C4-C5-O6 3°; C4-C5-O7-H15 -180°; C2-C3-C8-C9 99°,6.9
4,O1-C2-C3-C4 0°; C2-C3-C4-C5 60°; C3-C4-C5-O6 -153°; C4-C5-O7-H15 179°; C2-C3-C8-C9 -140°,7.6
5,O1-C2-C3-C4 152°; C2-C3-C4-C5 -59°; C3-C4-C5-O6 27°; C4-C5-O7-H15 -178°; C2-C3-C8-C9 47°,10.0

O=C[C@H](CC(=O)O)[C@@H]1CO1:

conformer,shape,energy above the lowest (kJ/mol)
1,O1-C2-C3-C4 -21°; C2-C3-C4-C5 -61°; C3-C4-C5-O6 -6°; C4-C5-O7-H15 180°; C2-C3-C8-C9 -87°,0.0
2,O1-C2-C3-C4 28°; C2-C3-C4-C5 65°; C3-C4-C5-O6 6°; C4-C5-O7-H15 180°; C2-C3-C8-C9 41°,0.2
3,O1-C2-C3-C4 121°; C2-C3-C4-C5 70°; C3-C4-C5-O6 5°; C4-C5-O7-H15 -179°; C2-C3-C8-C9 -101°,2.4
4,O1-C2-C3-C4 -15°; C2-C3-C4-C5 -62°; C3-C4-C5-O6 -11°; C4-C5-O7-H15 180°; C2-C3-C8-C9 23°,3.5